## Proton affinities (calculated, gas phase, 298.15 K, ±0.4 kcal/mol)

### NC(O)CB(O)O

ion formed	atom	proton affinity (kcal/mol)
[NH3+]C(O)CB(O)O	N	219.8

### NC(O)CO

ion formed	atom	proton affinity (kcal/mol)
[NH3+]C(O)CO	N	216.7

### NC(O)C[SiH3]

ion formed	atom	proton affinity (kcal/mol)
[NH3+]C(O)C[SiH3]	N	214.6

### NC(O)Cc1cccs1

ion formed	atom	proton affinity (kcal/mol)
[NH3+]C(O)Cc1cccs1	N	218.5

### NC(S)CC(=O)O

ion formed	atom	proton affinity (kcal/mol)
[NH3+]C(S)CC(=O)O	N	218.2

### NC(S)Cc1cccs1

ion formed	atom	proton affinity (kcal/mol)
[NH3+]C(S)Cc1cccs1	N	218.3